**Effects of one substituent (calculated, isolated molecules, 298.15 K, machine-learned potential, ±0.02 eV)**

Bond dissociation enthalpy

{"substituent": "carbamoyl", "molecule": "NC(=O)c1ccc(C2CC2)cc1", "product": "NC(=O)c1[c]cc(C2CC2)cc1 + [H]", "bond_dissociation_enthalpy_ev": 4.794}
{"substituent": "trimethylsilyl", "molecule": "C[Si](C)(C)c1ccc(C2CC2)cc1", "product": "C[Si](C)(C)c1[c]cc(C2CC2)cc1 + [H]", "bond_dissociation_enthalpy_ev": 4.805}
{"substituent": "dimethylamino", "molecule": "CN(C)c1ccc(C2CC2)cc1", "product": "CN(C)c1[c]cc(C2CC2)cc1 + [H]", "bond_dissociation_enthalpy_ev": 4.813}
{"substituent": "tert-butyl", "molecule": "CC(C)(C)c1ccc(C2CC2)cc1", "product": "CC(C)(C)c1[c]cc(C2CC2)cc1 + [H]", "bond_dissociation_enthalpy_ev": 4.821}
{"substituent": "isopropyl", "molecule": "CC(C)c1ccc(C2CC2)cc1", "product": "CC(C)c1[c]cc(C2CC2)cc1 + [H]", "bond_dissociation_enthalpy_ev": 4.846}
{"substituent": "cyclopropyl", "molecule": "c1cc(C2CC2)ccc1C1CC1", "product": "[c]1cc(C2CC2)ccc1C1CC1 + [H]", "bond_dissociation_enthalpy_ev": 4.850}
{"substituent": "phenyl", "molecule": "c1ccc(-c2ccc(C3CC3)cc2)cc1", "product": "[c]1cc(C2CC2)ccc1-c1ccccc1 + [H]", "bond_dissociation_enthalpy_ev": 4.870}
{"substituent": "H", "molecule": "c1ccc(C2CC2)cc1", "product": "[c]1cccc(C2CC2)c1 + [H]", "bond_dissociation_enthalpy_ev": 4.874}
{"substituent": "benzyl", "molecule": "c1ccc(Cc2ccc(C3CC3)cc2)cc1", "product": "[c]1cc(C2CC2)ccc1Cc1ccccc1 + [H]", "bond_dissociation_enthalpy_ev": 4.876}
{"substituent": "vinyl", "molecule": "C=Cc1ccc(C2CC2)cc1", "product": "C=Cc1[c]cc(C2CC2)cc1 + [H]", "bond_dissociation_enthalpy_ev": 4.887}
{"substituent": "acetamido", "molecule": "CC(=O)Nc1ccc(C2CC2)cc1", "product": "CC(=O)Nc1[c]cc(C2CC2)cc1 + [H]", "bond_dissociation_enthalpy_ev": 4.890}
{"substituent": "carboxymethyl", "molecule": "O=C(O)Cc1ccc(C2CC2)cc1", "product": "O=C(O)Cc1[c]cc(C2CC2)cc1 + [H]", "bond_dissociation_enthalpy_ev": 4.898}
{"substituent": "hydroxymethyl", "molecule": "OCc1ccc(C2CC2)cc1", "product": "OCc1[c]cc(C2CC2)cc1 + [H]", "bond_dissociation_enthalpy_ev": 4.906}
{"substituent": "acetoxy", "molecule": "CC(=O)Oc1ccc(C2CC2)cc1", "product": "CC(=O)Oc1[c]cc(C2CC2)cc1 + [H]", "bond_dissociation_enthalpy_ev": 4.930}
{"substituent": "ethynyl", "molecule": "C#Cc1ccc(C2CC2)cc1", "product": "C#Cc1[c]cc(C2CC2)cc1 + [H]", "bond_dissociation_enthalpy_ev": 4.932}
{"substituent": "bromo", "molecule": "Brc1ccc(C2CC2)cc1", "product": "Brc1[c]cc(C2CC2)cc1 + [H]", "bond_dissociation_enthalpy_ev": 4.936}
{"substituent": "trifluoromethyl", "molecule": "FC(F)(F)c1ccc(C2CC2)cc1", "product": "FC(F)(F)c1[c]cc(C2CC2)cc1 + [H]", "bond_dissociation_enthalpy_ev": 4.940}
{"substituent": "chloro", "molecule": "Clc1ccc(C2CC2)cc1", "product": "Clc1[c]cc(C2CC2)cc1 + [H]", "bond_dissociation_enthalpy_ev": 4.954}
{"substituent": "methylsulfonyl", "molecule": "CS(=O)(=O)c1ccc(C2CC2)cc1", "product": "CS(=O)(=O)c1[c]cc(C2CC2)cc1 + [H]", "bond_dissociation_enthalpy_ev": 4.954}
{"substituent": "cyano", "molecule": "N#Cc1ccc(C2CC2)cc1", "product": "N#Cc1[c]cc(C2CC2)cc1 + [H]", "bond_dissociation_enthalpy_ev": 4.955}

Proton affinity

{"substituent": "fluoro", "molecule": "CCC(=O)F", "product": "CCC(=[OH+])F", "proton_affinity_ev": 7.591}
{"substituent": "carboxy", "molecule": "CCC(=O)C(=O)O", "product": "CCC(=[OH+])C(=O)O", "proton_affinity_ev": 8.067}
{"substituent": "H", "molecule": "CCC=O", "product": "CCC=[OH+]", "proton_affinity_ev": 8.142}
{"substituent": "hydroxy", "molecule": "CCC(=O)O", "product": "CCC(O)=[OH+]", "proton_affinity_ev": 8.227}
{"substituent": "fluoromethyl", "molecule": "CCC(=O)CF", "product": "CCC(=[OH+])CF", "proton_affinity_ev": 8.296}
{"substituent": "hydroxymethyl", "molecule": "CCC(=O)CO", "product": "CCC(=[OH+])CO", "proton_affinity_ev": 8.600}
{"substituent": "ethyl", "molecule": "CCC(=O)CC", "product": "CCC(=[OH+])CC", "proton_affinity_ev": 8.647}
{"substituent": "methylthio", "molecule": "CCC(=O)SC", "product": "CCC(=[OH+])SC", "proton_affinity_ev": 8.707}
{"substituent": "vinyl", "molecule": "C=CC(=O)CC", "product": "C=CC(=[OH+])CC", "proton_affinity_ev": 8.717}
{"substituent": "phenoxy", "molecule": "CCC(=O)Oc1ccccc1", "product": "CCC(=[OH+])Oc1ccccc1", "proton_affinity_ev": 8.726}
{"substituent": "methoxymethyl", "molecule": "CCC(=O)COC", "product": "CCC(=[OH+])COC", "proton_affinity_ev": 8.862}
{"substituent": "carboxymethyl", "molecule": "CCC(=O)CC(=O)O", "product": "CCC(=[OH+])CC(=O)O", "proton_affinity_ev": 8.868}
{"substituent": "2-hydroxyethyl", "molecule": "CCC(=O)CCO", "product": "CCC(=[OH+])CCO", "proton_affinity_ev": 8.960}
{"substituent": "amino", "molecule": "CCC(N)=O", "product": "CCC(N)=[OH+]", "proton_affinity_ev": 9.078}

{"substituent": "H", "molecule": "N=CCc1ccc(C(F)(F)F)cc1", "product": "[NH2+]=CCc1ccc(C(F)(F)F)cc1", "proton_affinity_ev": 9.467}
{"substituent": "ethynyl", "molecule": "C#CC(=N)Cc1ccc(C(F)(F)F)cc1", "product": "C#CC(=[NH2+])Cc1ccc(C(F)(F)F)cc1", "proton_affinity_ev": 9.536}
{"substituent": "methoxy", "molecule": "COC(=N)Cc1ccc(C(F)(F)F)cc1", "product": "COC(=[NH2+])Cc1ccc(C(F)(F)F)cc1", "proton_affinity_ev": 9.676}
{"substituent": "vinyl", "molecule": "C=CC(=N)Cc1ccc(C(F)(F)F)cc1", "product": "C=CC(=[NH2+])Cc1ccc(C(F)(F)F)cc1", "proton_affinity_ev": 9.791}
{"substituent": "2-furyl", "molecule": "N=C(Cc1ccc(C(F)(F)F)cc1)c1ccco1", "product": "[NH2+]=C(Cc1ccc(C(F)(F)F)cc1)c1ccco1", "proton_affinity_ev": 10.005}
{"substituent": "amino", "molecule": "N=C(N)Cc1ccc(C(F)(F)F)cc1", "product": "NC(=[NH2+])Cc1ccc(C(F)(F)F)cc1", "proton_affinity_ev": 10.108}